**Reaction enthalpies from bond strengths, computed (isolated molecules, 298.15 K, bond dissociation enthalpies in kcal/mol, ±0.5 kcal/mol)**

O=[N+]([O-])c1ncc[nH]1 + hydrogen peroxide, OO → water, O + O=[N+]([O-])c1nc(O)c[nH]1; broken H-C in O=[N+]([O-])c1ncc[nH]1 118.5, O-O in hydrogen peroxide, OO 50.1; formed H-O in water, O 118.6, C-O in O=[N+]([O-])c1nc(O)c[nH]1 118.3; ΔH 168.6 - 236.9 = -68.3 kcal/mol